# Conformers, computed (isolated molecules, atoms numbered as in the SMILES, hydrogens last, ±0.4 kJ/mol)

## C#C[C@H]1[C@H](Oc2ncc(N(C)C)[nH]2)[C@@H](Cl)C[C@@H]([N+](=O)[O-])[C@@]1(Cl)NO

conformer	shape	relative energy (kJ/mol)
1	C3-C4-O5-C6 -63°; C4-O5-C6-N7 0°; C8-C9-N10-C11 9°; C16-C17-N18-O19 -140°; C17-C21-N23-O24 -77°; C2 on C3 equatorial; O5 on C4 equatorial; Cl15 on C14 equatorial; N18 on C17 equatorial; Cl22 on C21 equatorial; N23 on C21 axial; hydrogen bond O24-H···O20 2.16 Å	0.00
2	C3-C4-O5-C6 -65°; C4-O5-C6-N7 5°; C8-C9-N10-C11 120°; C16-C17-N18-O19 -140°; C17-C21-N23-O24 -77°; C2 on C3 equatorial; O5 on C4 equatorial; Cl15 on C14 equatorial; N18 on C17 equatorial; Cl22 on C21 equatorial; N23 on C21 axial; hydrogen bond O24-H···O20 2.16 Å	0.12
3	C3-C4-O5-C6 -62°; C4-O5-C6-N7 0°; C8-C9-N10-C11 118°; C16-C17-N18-O19 -107°; C17-C21-N23-O24 -167°; C2 on C3 equatorial; O5 on C4 equatorial; Cl15 on C14 equatorial; N18 on C17 equatorial; Cl22 on C21 equatorial; N23 on C21 axial; hydrogen bond N23-H···O20 2.04 Å	4.85
4	C3-C4-O5-C6 116°; C4-O5-C6-N7 -1°; C8-C9-N10-C11 8°; C16-C17-N18-O19 -141°; C17-C21-N23-O24 -77°; C2 on C3 equatorial; O5 on C4 equatorial; Cl15 on C14 equatorial; N18 on C17 equatorial; Cl22 on C21 equatorial; N23 on C21 axial; hydrogen bond O24-H···O20 2.19 Å	5.18
5	C3-C4-O5-C6 117°; C4-O5-C6-N7 3°; C8-C9-N10-C11 -10°; C16-C17-N18-O19 73°; C17-C21-N23-O24 180°; C2 on C3 equatorial; O5 on C4 equatorial; Cl15 on C14 equatorial; N18 on C17 equatorial; Cl22 on C21 equatorial; N23 on C21 axial; hydrogen bond N23-H···O19 2.07 Å	13.18

## C#C[C@H]1[C@@H](Oc2ncc(N(C)C)[nH]2)[C@H](Cl)C[C@H]([N+](=O)[O-])[C@]1(Cl)NO

conformer	shape	relative energy (kJ/mol)
1	C3-C4-O5-C6 -77°; C4-O5-C6-N7 5°; C8-C9-N10-C11 -119°; C16-C17-N18-O19 -17°; C17-C21-N23-O24 70°; C2 on C3 axial; O5 on C4 equatorial; Cl15 on C14 equatorial; N18 on C17 equatorial; Cl22 on C21 equatorial; N23 on C21 axial	0.00
2	C3-C4-O5-C6 -83°; C4-O5-C6-N7 1°; C8-C9-N10-C11 -119°; C16-C17-N18-O19 -74°; C17-C21-N23-O24 -60°; C2 on C3 axial; O5 on C4 equatorial; Cl15 on C14 equatorial; N18 on C17 equatorial; Cl22 on C21 equatorial; N23 on C21 axial; hydrogen bond N23-H···O19 2.18 Å	5.70
3	C3-C4-O5-C6 -153°; C4-O5-C6-N7 -11°; C8-C9-N10-C11 -119°; C16-C17-N18-O19 -114°; C17-C21-N23-O24 40°; C2 on C3 equatorial; O5 on C4 axial; Cl15 on C14 axial; N18 on C17 axial; Cl22 on C21 axial; N23 on C21 equatorial; hydrogen bond N23-H···O19 2.13 Å	8.01
4	C3-C4-O5-C6 -91°; C4-O5-C6-N7 -5°; C8-C9-N10-C11 -8°; C16-C17-N18-O19 -45°; C17-C21-N23-O24 66°; hydrogen bond O24-H···O20 2.19 Å	11.15